Computed geometry (gas phase, Å, at the energy minimum)

C[Si](C)(C)[C@H]1C=C(OC(F)(F)F)C1, C8H13F3OSi:

Rotational constants (GHz): 1.572, 0.317, 0.309

26
C[Si](C)(C)[C@H]1C=C(OC(F)(F)F)C1
H 0.18 -2.16 -0.41
H 0.46 -1.29 -1.92
H -1.47 1.03 -2.74
F 3.13 -1.31 1.78
F 3.18 0.46 2.98
C 1.73 0.80 0.66
H -2.20 -1.42 1.42
H -2.82 1.47 -1.68
C -0.29 0.99 0.31
H -0.93 -2.37 -1.77
Si -1.38 -0.24 -0.61
C 0.65 0.41 1.35
H -3.29 -0.10 0.97
O 3.09 0.67 0.77
H 1.15 1.03 -1.45
H -2.86 -0.05 -2.58
C -2.21 0.63 -2.03
C -0.32 -1.64 -1.24
H 1.12 2.54 -0.51
H -3.32 -1.62 0.08
H 0.50 -0.12 2.28
F 4.87 -0.05 1.75
C 1.00 1.46 -0.46
C -2.66 -0.91 0.57
H -0.88 1.83 0.68
C 3.55 -0.05 1.81

C[Si](C)(C)[C@H]1C=CC1, C7H14Si:

Rotational constants (GHz): 2.514, 1.212, 1.127

22
C[Si](C)(C)[C@H]1C=CC1
H -1.77 -2.24 0.32
Si -0.20 -0.53 -0.54
H -2.57 -0.68 0.15
C 1.00 -1.72 -1.35
H 1.26 2.93 2.00
C -1.86 -1.36 -0.32
H -0.78 0.72 -2.59
H 1.14 -2.61 -0.74
H 0.57 1.50 -1.75
H 1.98 -1.25 -1.49
H 0.64 -2.03 -2.33
H 2.67 0.79 0.81
C -0.39 0.99 -1.61
C 1.66 0.91 1.16
H -1.08 1.71 -1.17
H -1.16 1.54 1.32
H -2.27 -1.68 -1.28
H 0.58 -0.92 1.78
C 0.99 1.92 1.73
C 0.47 -0.03 1.14
H -0.60 0.91 2.88
C -0.30 1.14 1.86

Cc1ccc(C2=C[C@H](C(F)(F)F)C2)cc1, C12H11F3:

Rotational constants (GHz): 2.099, 0.230, 0.220

26
Cc1ccc(C2=C[C@H](C(F)(F)F)C2)cc1
C 0.60 0.54 -1.26
C -1.03 -1.11 -0.66
C -1.36 -1.26 -2.00
C -0.02 -0.62 2.29
C 0.35 -0.05 1.12
H 0.77 0.97 -3.35
C 0.98 0.17 3.10
F -0.10 0.41 5.17
H -0.74 -1.37 2.57
H -0.27 -0.44 -5.09
C -1.11 -0.67 -4.43
H -1.45 -1.68 -4.65
F -0.53 1.89 3.66
F 1.38 1.89 4.65
C -0.04 -0.21 -0.28
H -1.92 0.02 -4.69
H 1.19 1.91 1.71
H -2.13 -1.98 -2.28
H 1.77 -0.42 3.57
C -0.72 -0.52 -2.99
H -1.53 -1.71 0.09
C 0.43 1.09 4.14
H 2.42 0.65 1.46
H 1.37 1.25 -0.98
C 0.26 0.39 -2.60
C 1.39 0.84 1.76

Cc1ccc(C2=C[C@H](C(F)F)C2)cc1, C12H12F2:

Rotational constants (GHz): 2.495, 0.254, 0.237

26
Cc1ccc(C2=C[C@H](C(F)F)C2)cc1
C 2.06 2.23 -0.69
H 1.72 -0.72 0.96
H 0.52 3.13 -1.88
C -2.10 -2.48 0.36
C -0.64 -2.17 0.82
H -2.75 -0.67 -1.02
C 2.38 1.13 0.11
C 3.07 3.30 -0.96
C 0.19 0.17 -0.24
C -2.03 -1.17 -0.40
H -0.51 -2.03 1.89
C 1.46 0.12 0.33
C 0.79 2.28 -1.26
H -3.02 -1.66 2.15
H 3.65 3.07 -1.86
H -1.12 1.34 -1.49
F -2.94 -3.65 2.22
C -0.14 1.27 -1.04
H 3.36 1.07 0.56
H 3.77 3.40 -0.14
H 2.59 4.26 -1.12
F -4.36 -2.54 0.98
C -0.77 -0.90 0.00
H 0.10 -2.89 0.46
C -3.09 -2.52 1.48
H -2.21 -3.38 -0.24